Reaction energies (calculated, gas phase, 298.15 K, from a machine-learned potential, ±3 kJ/mol)

reaction                                                                                       ΔH (kJ/mol)  Gibbs energy of reaction (kJ/mol)
C=C(C)c1ccc([N+](=O)[O-])cc1[N+](=O)[O-] + O = C=C(C)c1ccc([N+](=O)[O-])cc1 + O[N+](=O)[O-]    99           94
CC(CO)c1ccc([N+](=O)[O-])cc1 = C=C(C)c1ccc([N+](=O)[O-])cc1 + O                                25           -21
CC(C)(Cl)c1ccc([N+](=O)[O-])cc1 = C=C(C)c1ccc([N+](=O)[O-])cc1 + Cl                            57           9
C=C(C)c1ccc([N+](=O)[O-])cc1Cl + Cl = C=C(C)c1ccc([N+](=O)[O-])cc1 + ClCl                      111          109
C=C(C)c1ccc([N+](=O)[O-])c([N+](=O)[O-])c1 + O = C=C(C)c1ccc([N+](=O)[O-])cc1 + O[N+](=O)[O-]  81           74
CC(C)(Br)c1ccc([N+](=O)[O-])cc1 = C=C(C)c1ccc([N+](=O)[O-])cc1 + Br                            64           16
C=C(CCl)c1ccc([N+](=O)[O-])cc1 + Cl = C=C(C)c1ccc([N+](=O)[O-])cc1 + ClCl                      111          108
C=C(C)c1ccc(N)cc1 + 2 O = C=C(C)c1ccc([N+](=O)[O-])cc1 + 3 [H][H]                              456          443
CC(=O)CCC(Cl)(C(C)C)C1CC1 = CC(=O)CC=C(C(C)C)C1CC1 + Cl                                        68           20
CC(=O)CC=C(C(C)C)C1CC1Cl + Cl = CC(=O)CC=C(C(C)C)C1CC1 + ClCl                                  125          121
CC(C)C(=CCC(C)(O)O)C1CC1 = CC(=O)CC=C(C(C)C)C1CC1 + O                                          25           -28
CC(=O)CC(Br)C(Br)(C(C)C)C1CC1 = CC(=O)CC=C(C(C)C)C1CC1 + BrBr                                  123          68
CCCC(=CCC(C)=O)C(C)C = CC(=O)CC=C(C(C)C)C1CC1 + [H][H]                                         150          118
CC(C)C(=CCC(C)(O)C#N)C1CC1 = CC(=O)CC=C(C(C)C)C1CC1 + C#N                                      51           -1
CC(=O)CCC(O)(C(C)C)C1CC1 = CC(=O)CC=C(C(C)C)C1CC1 + O                                          48           -5
CC(=O)CC(Cl)C(C(C)C)C1CC1 = CC(=O)CC=C(C(C)C)C1CC1 + Cl                                        52           4
C=C + Cc1cc(Cl)no1 = C=Cc1cc(Cl)no1 + C                                                        -24          -19
OCCc1cc(Cl)no1 = C=Cc1cc(Cl)no1 + O                                                            30           -17
C=Cc1onc(Cl)c1Cl + Cl = C=Cc1cc(Cl)no1 + ClCl                                                  103          101
Clc1cc(CCBr)on1 = C=Cc1cc(Cl)no1 + Br                                                          60           16
CCc1cc(Cl)no1 = C=Cc1cc(Cl)no1 + [H][H]                                                        121          86
CC(Br)c1cc(Cl)no1 = C=Cc1cc(Cl)no1 + Br                                                        59           15
CC(O)c1cc(Cl)no1 = C=Cc1cc(Cl)no1 + O                                                          35           -11
C=Cc1onc(Cl)c1[N+](=O)[O-] + O = C=Cc1cc(Cl)no1 + O[N+](=O)[O-]                                89           83
O=C1OC(Cl)C(F)C1OC(F)(F)F + Cl = O=C1OCC(F)C1OC(F)(F)F + ClCl                                  121          117
O=C1OCC(F)C1(Cl)OC(F)(F)F + Cl = O=C1OCC(F)C1OC(F)(F)F + ClCl                                  104          98